Computed forces (kcal/mol/Å, ±0.2) and positions (Å), distorted molecules. Atoms in the order of the SMILES, hydrogens last

C=CC[C@@H]1CC[C@H](C(=O)O)C1

Energy above the relaxed shape: 10.4 kcal/mol

{"atoms": ["C", "C", "C", "C", "C", "C", "C", "C", "O", "O", "C", "H", "H", "H", "H", "H", "H", "H", "H", "H", "H", "H", "H", "H", "H"],
 "forces": [[0.2, -0.1, -0.1], [0.2, 0.0, 0.1], [0.4, -0.2, 0.3], [-0.7, 0.7, 0.4], [0.5, -0.1, -0.1], [-1.2, 0.3, 0.3], [-7.4, -0.3, -4.1], [-107.8, -4.5, -61.4], [136.2, 4.8, 63.5], [-20.1, 0.0, 5.0], [-0.2, -1.7, -1.1], [-0.2, 0.0, 0.1], [0.0, 0.0, 0.0], [-0.1, 0.0, -0.1], [-0.1, 0.0, -0.3], [-0.1, 0.2, 0.0], [0.1, -0.1, 0.1], [0.0, 0.2, 0.0], [0.0, 0.1, -0.1], [0.4, -0.3, -0.1], [0.3, 0.0, 0.2], [0.0, 0.3, -1.3], [-0.9, 0.1, -1.6], [0.0, 0.3, 0.3], [0.4, 0.3, 0.0]],
 "positions": [[1.426, -3.188, 0.827], [0.847, -2.227, 1.544], [-0.432, -1.543, 1.176], [-0.251, -0.049, 0.937], [-1.538, 0.694, 0.588], [-1.033, 2.036, 0.068], [0.228, 1.687, -0.739], [-0.039, 1.63, -2.216], [-1.228, 1.582, -2.799], [1.11, 1.586, -2.926], [0.667, 0.275, -0.248], [0.978, -3.552, -0.088], [2.358, -3.639, 1.137], [1.33, -1.886, 2.456], [-0.848, -2.003, 0.276], [-1.163, -1.684, 1.978], [0.17, 0.405, 1.841], [-2.217, 0.788, 1.435], [-2.061, 0.161, -0.21], [-1.765, 2.565, -0.538], [-0.755, 2.675, 0.907], [1.029, 2.408, -0.581], [0.851, 1.5, -3.852], [0.504, -0.467, -1.035], [1.723, 0.238, 0.004]]}

C=C(CO/C=C\Br)c1ccco1

Energy above the relaxed shape: 267.4 kcal/mol

{"atoms": ["C", "C", "C", "O", "C", "C", "Br", "C", "C", "C", "C", "O", "H", "H", "H", "H", "H", "H", "H", "H", "H"],
 "forces": [[307.1, 345.9, 216.9], [-225.9, -61.7, -28.3], [29.5, 3.7, 69.6], [30.1, -115.9, 102.7], [-67.4, 224.4, -148.1], [-114.0, -54.9, -1.0], [4.7, -2.7, 1.9], [4.6, -11.0, -39.2], [255.7, -6.6, -21.1], [-47.6, 65.9, 61.1], [636.5, -138.5, -520.3], [-675.2, 81.0, 502.7], [-71.2, 42.2, 80.1], [-100.7, -350.7, -255.6], [-6.6, 17.2, -30.5], [11.9, 0.0, -30.9], [86.3, -15.0, 1.7], [39.3, -36.2, 47.1], [-78.5, -26.8, -38.6], [-14.4, 11.7, 1.1], [-4.1, 28.0, 28.5]],
 "positions": [[-2.441, -0.911, 0.314], [-0.879, -0.568, 0.603], [-0.51, 0.189, 1.774], [0.389, 1.315, 1.418], [-0.186, 2.072, 0.648], [0.545, 3.198, -0.023], [2.388, 3.386, -0.037], [0.028, -1.138, -0.233], [1.237, -0.739, -0.445], [1.839, -1.586, -1.689], [0.584, -2.041, -2.073], [-0.204, -1.958, -1.413], [-3.016, -0.616, 1.046], [-2.642, -1.58, -0.134], [0.068, -0.446, 2.528], [-1.351, 0.553, 2.434], [-1.46, 2.201, 0.605], [-0.091, 3.856, -0.795], [2.141, -0.2, 0.221], [2.849, -1.749, -2.063], [0.51, -2.748, -2.994]]}

C=C[C@@H](CC#N)N/C=C\CO

Energy above the relaxed shape: 244.7 kcal/mol

{"atoms": ["C", "C", "C", "C", "C", "N", "N", "C", "C", "C", "O", "H", "H", "H", "H", "H", "H", "H", "H", "H", "H", "H", "H"],
 "forces": [[327.0, 47.2, -188.2], [-246.8, -23.9, 66.1], [73.1, 23.5, 138.1], [-25.8, -97.2, -158.0], [263.4, -185.8, -116.4], [-302.5, 207.6, 156.2], [-66.1, 58.1, 5.0], [98.7, -164.3, -615.7], [-37.8, 76.3, 324.1], [-230.9, -16.3, 235.5], [-132.6, 122.4, -107.7], [-1.0, -10.6, 16.1], [-63.2, 60.7, 44.3], [-32.3, -47.0, 26.3], [10.5, -33.5, 1.4], [-2.0, 41.4, 21.3], [12.2, -0.4, 50.0], [54.2, -34.1, 5.7], [-28.1, 36.5, 75.8], [105.7, 3.4, 88.9], [61.0, 16.7, -11.6], [53.0, -52.6, -49.2], [110.5, -28.1, -8.0]],
 "positions": [[2.296, -0.707, -2.154], [1.283, -1.006, -1.616], [0.163, -0.003, -1.377], [-1.102, -0.117, -2.0], [-2.147, 0.753, -1.683], [-2.944, 1.274, -1.237], [-0.177, -0.33, 0.214], [0.791, -0.158, 1.358], [0.622, 0.102, 2.442], [-0.561, 0.521, 2.901], [-1.191, 1.461, 2.261], [2.584, 0.298, -2.512], [3.163, -1.592, -2.661], [1.118, -2.02, -1.738], [0.454, 1.097, -1.442], [-1.412, -1.233, -2.094], [-1.023, 0.026, -3.191], [-1.091, 0.267, 0.352], [1.711, -0.617, 0.641], [1.42, 0.199, 2.972], [-1.441, -0.318, 3.091], [-0.802, 1.101, 4.143], [-2.269, 1.62, 2.438]]}

CS(=O)(=O)CB(O)O

Energy above the relaxed shape: 63.2 kcal/mol

{"atoms": ["C", "S", "O", "O", "C", "B", "O", "O", "H", "H", "H", "H", "H", "H", "H"],
 "forces": [[36.6, 7.8, 30.9], [-355.3, 181.2, -66.5], [179.1, -109.3, -101.6], [111.0, -46.6, 85.7], [20.3, -25.1, 38.2], [-2.1, -1.4, -4.4], [2.9, 3.5, 0.5], [4.6, 2.5, 0.5], [-2.4, -8.5, -3.0], [-2.1, -7.3, -3.3], [11.7, 17.5, 13.0], [5.3, 6.5, -7.4], [-5.0, -15.4, 19.6], [-0.3, 0.2, -0.4], [-4.2, -5.6, -1.8]],
 "positions": [[0.942, 2.182, 0.25], [0.472, 0.712, -0.456], [1.336, 0.126, -1.278], [-0.859, 1.276, -1.384], [-0.344, -0.274, 0.644], [-0.73, -1.706, 0.047], [-1.733, -2.363, 0.681], [-0.076, -2.278, -0.986], [0.161, 2.656, 0.839], [1.3, 2.863, -0.519], [1.765, 1.844, 0.872], [-1.191, 0.2, 1.137], [0.466, -0.405, 1.365], [-1.887, -3.229, 0.297], [0.6, -1.695, -1.359]]}

COC(=O)CC(=S)[Si](C)(C)C

Energy above the relaxed shape: 8.0 kcal/mol

{"atoms": ["C", "O", "C", "O", "C", "C", "S", "Si", "C", "C", "C", "H", "H", "H", "H", "H", "H", "H", "H", "H", "H", "H", "H", "H", "H"],
 "forces": [[-17.5, 14.3, 4.1], [-38.0, -2.5, 9.3], [66.1, 17.2, -49.6], [-8.8, -8.9, 15.2], [-17.5, -1.0, 26.9], [39.3, 43.0, 8.1], [-33.7, -35.1, -2.8], [30.0, -1.7, -8.6], [-0.4, -52.9, 4.7], [-21.4, 31.2, -1.8], [-12.5, -1.2, 3.2], [0.7, -1.0, -1.8], [3.1, -4.0, -3.8], [13.4, -4.5, 0.2], [1.1, -9.3, 2.8], [-7.3, -3.2, -7.4], [-5.5, 2.4, 4.3], [3.4, 4.2, -11.3], [-8.4, 35.8, -1.6], [10.7, -6.9, 16.9], [-9.4, -7.6, -3.1], [4.3, -13.0, -4.6], [-5.7, 2.7, 4.8], [3.2, -6.8, -5.2], [11.1, 8.6, 0.9]],
 "positions": [[3.686, -1.25, -1.189], [2.779, -1.56, -0.129], [1.459, -1.172, -0.339], [1.171, -0.575, -1.355], [0.591, -1.52, 0.77], [-0.864, -1.173, 0.492], [-1.965, -2.298, 0.444], [-1.391, 0.664, 0.271], [0.051, 1.851, 0.679], [-2.735, 0.946, 1.47], [-1.925, 0.871, -1.503], [3.386, -1.739, -2.109], [3.695, -0.167, -1.329], [4.628, -1.6, -0.828], [0.69, -2.576, 0.966], [0.984, -0.993, 1.662], [0.474, 1.644, 1.663], [0.873, 1.697, -0.001], [-0.3, 2.836, 0.647], [-2.452, 0.839, 2.493], [-3.573, 0.296, 1.297], [-3.111, 1.993, 1.412], [-1.101, 0.674, -2.199], [-2.293, 1.904, -1.609], [-2.769, 0.183, -1.719]]}

O=C[C@@H]1C[C@@H]1CF

Energy above the relaxed shape: 58.4 kcal/mol

{"atoms": ["O", "C", "C", "C", "C", "C", "F", "H", "H", "H", "H", "H", "H", "H"],
 "forces": [[-37.7, -72.4, 31.8], [105.9, 80.9, -45.4], [43.4, 7.7, 3.6], [71.8, 40.9, 13.8], [-80.1, -78.5, -33.1], [177.2, -109.3, -178.3], [-63.9, 32.0, -9.9], [-70.1, 12.5, 17.1], [-8.9, -23.3, 19.4], [-12.9, 30.7, -23.8], [-55.2, -25.1, 15.5], [14.5, 17.1, 6.2], [-13.7, -37.8, 37.3], [-70.1, 124.7, 146.0]],
 "positions": [[1.051, 0.483, -1.904], [0.849, -0.668, -1.39], [-0.219, -0.992, -0.435], [-1.43, -0.208, -0.34], [-0.372, -0.026, 0.825], [0.289, 1.217, 1.064], [1.733, 0.738, 1.53], [1.876, -1.328, -1.567], [-0.181, -2.031, -0.267], [-1.295, 0.588, -1.003], [-2.348, -0.636, -0.283], [-0.709, -0.691, 1.626], [0.566, 1.821, 0.085], [-0.022, 1.876, 1.634]]}

CC(=O)O/N=C/CC#N

Energy above the relaxed shape: 69.5 kcal/mol

{"atoms": ["C", "C", "O", "O", "N", "C", "C", "C", "N", "H", "H", "H", "H", "H", "H"],
 "forces": [[-3.8, 2.5, 4.8], [25.1, -34.0, 59.2], [2.3, -3.6, 8.3], [-19.0, -2.4, 78.1], [87.3, -11.2, -264.9], [-88.7, 50.9, 94.7], [0.7, -2.2, 10.2], [-0.3, 0.9, -0.6], [0.4, -0.1, -0.1], [1.2, -1.2, 1.3], [0.1, 0.3, 0.0], [-0.3, -0.6, -0.4], [-3.5, 0.5, 12.1], [-1.2, -0.2, -1.6], [-0.4, 0.5, -1.0]],
 "positions": [[0.323, -1.106, 3.038], [-0.441, -0.298, 2.034], [-1.391, 0.392, 2.239], [0.138, -0.481, 0.795], [-0.675, 0.33, 0.122], [0.074, 0.042, -1.323], [-0.476, 0.736, -2.532], [0.566, 1.496, -3.226], [1.404, 2.08, -3.766], [-0.126, -0.967, 4.014], [1.363, -0.787, 3.052], [0.301, -2.157, 2.76], [0.929, -0.62, -1.413], [-0.883, 0.003, -3.229], [-1.279, 1.405, -2.229]]}

C=CO[C@@H](/C=C\C(=O)OC)CC

Energy above the relaxed shape: 31.5 kcal/mol

{"atoms": ["C", "C", "O", "C", "C", "C", "C", "O", "O", "C", "C", "C", "H", "H", "H", "H", "H", "H", "H", "H", "H", "H", "H", "H", "H", "H"],
 "forces": [[-6.4, -52.9, -5.9], [70.3, 61.1, -82.5], [-23.5, 23.1, 63.9], [-60.1, -16.3, -73.5], [15.0, -18.8, 42.2], [-50.6, 60.1, -86.0], [63.5, 14.8, -17.9], [-46.0, 29.6, -33.2], [26.5, -34.3, 41.1], [-21.4, -69.9, 79.4], [34.5, 5.7, -34.2], [79.4, 17.1, 13.8], [-10.4, -10.9, 10.7], [-4.9, 4.2, 8.2], [-30.9, -29.6, 30.8], [43.5, 30.3, 22.5], [-6.8, -6.6, 2.2], [55.4, -37.5, 56.3], [-10.5, 28.2, -3.2], [-18.5, -1.7, -34.7], [11.1, 29.4, -28.2], [-16.6, 4.0, 36.5], [-27.5, -8.7, 1.3], [-43.2, -29.8, -12.8], [-18.5, -2.6, -1.2], [-3.3, 12.0, 4.3]],
 "positions": [[1.066, -1.51, -2.392], [1.475, -0.301, -2.588], [1.327, 0.813, -1.905], [0.551, 0.66, -0.639], [1.342, -0.069, 0.339], [0.908, -0.804, 1.409], [-0.544, -0.979, 1.681], [-1.416, -0.432, 1.103], [-0.739, -1.797, 2.653], [-2.054, -2.052, 2.942], [0.132, 2.06, -0.211], [-0.781, 2.757, -1.245], [0.528, -1.769, -1.518], [1.346, -2.265, -3.125], [2.142, 0.039, -3.486], [-0.414, 0.046, -0.981], [2.42, 0.094, 0.22], [1.586, -1.189, 2.028], [-2.58, -1.256, 3.395], [-2.566, -2.524, 2.162], [-2.08, -2.867, 3.769], [-0.345, 1.908, 0.706], [1.102, 2.631, -0.081], [-1.679, 2.275, -1.369], [-0.151, 2.833, -2.145], [-0.974, 3.76, -0.915]]}